Tautomers (computed, gas phase, 298.15 K, ±1.2 to 3 kJ/mol):

tautomer A	tautomer B	ΔH (A to B) (kJ/mol)	ΔG (A to B) (kJ/mol)	B at equilibrium (%)
N=C(O)CN=O	NC(=O)C=NO	-121.3	-121.2	>99
NC(=O)CN=O	NC(=O)C=NO	-68.7	-68.0	>99
NC(O)=C=NO	NC(=O)C=NO	-189.7	-188.4	>99
C=C(O)C1CCCC(=[N+]([O-])O)N1	CC(=O)C1CCCC([N+](=O)[O-])N1	-78.9	-79.6	>99
CC(O)=C1CCCC(=[N+]([O-])O)N1	CC(=O)C1CCCC([N+](=O)[O-])N1	-69.8	-63.6	>99
CC(O)=C1CCCC([N+](=O)[O-])N1	CC(=O)C1CCCC([N+](=O)[O-])N1	-31.5	-30.6	>99
CC(=O)C1CCCC(=[N+]([O-])O)N1	CC(=O)C1CCCC([N+](=O)[O-])N1	-37.0	-36.9	>99
CCN=C(O)OCC(F)(F)F	CCNC(=O)OCC(F)(F)F	-82.7	-82.8	>99
C=C(O)N=c1cc(Br)cc(C(C)(C)C)[nH]1	CC(=O)Nc1cc(Br)cc(C(C)(C)C)n1	-142.7	-146.1	>99
CC(O)=Nc1cc(Br)cc(C(C)(C)C)n1	CC(=O)Nc1cc(Br)cc(C(C)(C)C)n1	-24.2	-28.0	>99
CC(=O)N=c1cc(Br)cc(C(C)(C)C)[nH]1	CC(=O)Nc1cc(Br)cc(C(C)(C)C)n1	-63.4	-64.2	>99
C=C(O)Nc1cc(Br)cc(C(C)(C)C)n1	CC(=O)Nc1cc(Br)cc(C(C)(C)C)n1	-87.5	-91.3	>99
C=C(O)c1cocc1C(=N)O	CC(=O)c1cocc1C(N)=O	-109.5	-113.1	>99
CC(=O)c1cocc1C(=N)O	CC(=O)c1cocc1C(N)=O	-56.9	-57.6	>99
C=C(O)c1cocc1C(N)=O	CC(=O)c1cocc1C(N)=O	-55.0	-57.3	>99
NC(O)=CC(N)=CCl	N=C(CCl)CC(N)=O	-80.1	-82.1	>99
NC(=O)C=C(N)CCl	N=C(CCl)CC(N)=O	21.9	21.9	<1
NC(=O)CC(N)=CCl	N=C(CCl)CC(N)=O	-1.1	-0.2	52
N=C(O)C=C(N)CCl	N=C(CCl)CC(N)=O	-37.1	-38.6	>99
CCN1CCC(Cc2ccccc2)C=C1O	CCN1CCC(Cc2ccccc2)CC1=O	-101.2	-101.8	>99
[O-][N+](O)=C1C=C(O)N(C(F)(F)F)C1	O=C1CC([N+](=O)[O-])CN1C(F)(F)F	-107.3	-106.5	>99
O=[N+]([O-])C1C=C(O)N(C(F)(F)F)C1	O=C1CC([N+](=O)[O-])CN1C(F)(F)F	-80.1	-80.6	>99
O=C1CC(=[N+]([O-])O)CN1C(F)(F)F	O=C1CC([N+](=O)[O-])CN1C(F)(F)F	-41.6	-39.5	>99